Reaction thermochemistry, calculated (isolated molecules, 298.15 K, from a machine-learned potential, ±1.9 kJ/mol):

reaction	type	ΔH (kJ/mol)	Gibbs energy of reaction (kJ/mol)
[N-]=[N+]=CCCBr + ammonia (N) ⇌ [N-]=[N+]=CCCN + hydrogen bromide (Br)	exchange of bromine for amino	20.9	24.3
[N-]=[N+]=CCCBr ⇌ C=CC=[N+]=[N-] + hydrogen bromide (Br)	loss of hydrogen bromide	48.6	6.9